# Conformers, computed (isolated molecules, atoms numbered as in the SMILES, hydrogens last, from a machine-learned potential, ±0.4 kJ/mol)

## CP(C)/N=C\C=C\C=O

conformer: shape, relative energy (kJ/mol)
1: C1-P2-N4-C5 -130°; N4-C5-C6-C7 180°; C6-C7-C8-O9 -180°, 0.0
2: C1-P2-N4-C5 170°; N4-C5-C6-C7 -172°; C6-C7-C8-O9 -3°, 4.5
3: C1-P2-N4-C5 159°; N4-C5-C6-C7 24°; C6-C7-C8-O9 180°, 9.0
4: C1-P2-N4-C5 -160°; N4-C5-C6-C7 -26°; C6-C7-C8-O9 -6°, 15.9

## CP(C)/N=C/C=C/CCl

1: C1-P2-N4-C5 138°; N4-C5-C6-C7 -180°; C6-C7-C8-Cl9 -119°, 0.0
2: C1-P2-N4-C5 130°; N4-C5-C6-C7 -180°; C6-C7-C8-Cl9 0°, 2.4
3: C1-P2-N4-C5 -129°; N4-C5-C6-C7 -7°; C6-C7-C8-Cl9 118°, 9.9
4: C1-P2-N4-C5 131°; N4-C5-C6-C7 0°; C6-C7-C8-Cl9 0°, 9.9
5: C1-P2-N4-C5 -50°; N4-C5-C6-C7 -180°; C6-C7-C8-Cl9 120°, 23.2

## CP(C)/N=C\C=C\CCl

1: C1-P2-N4-C5 176°; N4-C5-C6-C7 -176°; C6-C7-C8-Cl9 -118°, 0.0
2: C1-P2-N4-C5 174°; N4-C5-C6-C7 -176°; C6-C7-C8-Cl9 -2°, 1.5
3: C1-P2-N4-C5 60°; N4-C5-C6-C7 25°; C6-C7-C8-Cl9 118°, 11.1
4: C1-P2-N4-C5 -159°; N4-C5-C6-C7 -29°; C6-C7-C8-Cl9 -2°, 14.3

## CP(C)/N=C/C=C/[SiH3]

1: C1-P2-N4-C5 133°; N4-C5-C6-C7 179°, 0.0
2: C1-P2-N4-C5 -130°; N4-C5-C6-C7 180°, 2.7
3: C1-P2-N4-C5 -130°; N4-C5-C6-C7 0°, 12.4

## CP(C)/N=C\C=C/[SiH3]

1: C1-P2-N4-C5 -175°; N4-C5-C6-C7 172°, 0.0
2: C1-P2-N4-C5 -174°; N4-C5-C6-C7 173°, 0.2
3: C1-P2-N4-C5 74°; N4-C5-C6-C7 -171°, 0.2

## CS(=O)(=O)/C=C/C=N/[C@H]1CO1

1: C1-S2-C5-C6 114°; C5-C6-C7-N8 180°; C7-N8-C9-C10 -76°, 0.0
2: C1-S2-C5-C6 -114°; C5-C6-C7-N8 180°; C7-N8-C9-C10 -79°, 0.6
3: C1-S2-C5-C6 -117°; C5-C6-C7-N8 -11°; C7-N8-C9-C10 -78°, 6.9
4: C1-S2-C5-C6 113°; C5-C6-C7-N8 178°; C7-N8-C9-C10 148°, 8.5